**Computed electron affinities of radicals (isolated molecules, 298.15 K, from a machine-learned potential, ±0.02 eV)**

radical: anion; electron affinity (eV)
- [C]#CCCc1cccc(Cc2ccccc2)c1: [C-]#CCCc1cccc(Cc2ccccc2)c1; 3.249
- [S]c1nccc(Cl)n1: [S-]c1nccc(Cl)n1; 3.074